## Geometry and vibrations, calculated (gas phase, Å, at the energy minimum)

### Nc1ccc2ccc(Cc3ccccc3)nc2c1, C16H14N2

32
Nc1ccc2ccc(Cc3ccccc3)nc2c1 C16H14N2
H 5.73 0.56 0.23
C -3.19 1.13 1.42
H -3.69 -3.12 2.58
C 0.97 -0.30 -2.15
C 2.62 -0.69 -0.28
H 0.85 -1.36 -2.37
C 4.78 0.39 -0.25
H 1.89 -1.34 0.17
C -1.45 1.85 -0.21
C -0.46 1.48 -1.08
C -2.15 0.85 0.50
C 3.84 -0.47 0.33
N -4.16 -2.23 2.53
H -4.62 0.34 2.79
C 3.25 0.79 -2.07
H 3.02 1.28 -3.00
H 0.10 2.22 -1.63
N -0.79 -0.85 -0.59
C 2.31 -0.06 -1.49
H 4.07 -0.96 1.27
H -2.14 -2.55 0.79
C 4.48 1.01 -1.45
H -4.54 -1.96 3.42
H -3.47 2.16 1.60
H -1.71 2.89 -0.06
H 0.92 0.26 -3.08
C -1.78 -0.50 0.28
C -3.82 0.12 2.09
C -3.45 -1.23 1.87
C -2.45 -1.52 0.98
C -0.16 0.11 -1.24
H 5.20 1.68 -1.91

Frequencies (harmonic, cm-1): 15, 26, 43, 114, 125, 185, 216, 278, 297, 303, 310, 361, 410, 424, 439, 459, 475, 481, 522, 550, 594, 627, 636, 657, 682, 708, 721, 757, 785, 788, 797, 825, 839, 860, 862, 879, 921, 942, 964, 967, 986, 990, 995, 1006, 1018, 1050, 1098, 1111, 1142, 1161, 1168, 1175, 1199, 1217, 1224, 1242, 1259, 1301, 1311, 1336, 1346, 1368, 1393, 1417, 1476, 1480, 1489, 1500, 1531, 1559, 1613, 1632, 1646, 1654, 1660, 1682, 3052, 3110, 3168, 3170, 3174, 3175, 3185, 3185, 3188, 3194, 3196, 3206, 3570, 3675
Zero-point energy: 685 kJ/mol
Entropy at 298.15 K (vibrations below 60 cm^-1 counted as 60): 495.2 J/(mol K)
Rotational constants (GHz): 1.052, 0.203, 0.190

### Nc1ccc2ccc(Cl)cc2n1, C9H7ClN2

19
Nc1ccc2ccc(Cl)cc2n1 C9H7ClN2
C 0.87 2.04 -0.20
C -1.26 -1.45 0.55
H -2.13 -1.41 1.19
C -0.29 1.99 0.63
H -1.45 3.02 1.91
N -0.97 0.89 0.87
C -0.53 -0.27 0.29
C 0.29 -2.71 -0.84
C 1.31 0.88 -0.77
C -0.84 -2.63 -0.01
N -0.78 3.15 1.17
H 0.58 -3.66 -1.27
H 1.37 2.98 -0.36
C 0.61 -0.33 -0.54
H -0.12 3.89 1.32
Cl -1.73 -4.09 0.31
C 1.00 -1.56 -1.10
H 1.88 -1.60 -1.74
H 2.19 0.88 -1.40

Frequencies (harmonic, cm-1): 97, 122, 192, 259, 299, 329, 364, 387, 423, 468, 472, 480, 533, 613, 632, 646, 690, 774, 782, 786, 810, 846, 900, 949, 965, 967, 987, 1092, 1126, 1146, 1159, 1221, 1269, 1294, 1365, 1384, 1420, 1459, 1494, 1545, 1612, 1635, 1657, 1672, 3180, 3181, 3199, 3218, 3220, 3585, 3706
Zero-point energy: 374 kJ/mol
Entropy at 298.15 K (vibrations below 60 cm^-1 counted as 60): 397.6 J/(mol K)
Rotational constants (GHz): 2.137, 0.471, 0.386

### Nc1ccc2ccc(F)nc2c1, C9H7FN2

19
Nc1ccc2ccc(F)nc2c1 C9H7FN2
C 0.43 0.90 1.81
N 0.16 -0.81 -1.98
F -1.00 -1.91 -3.53
N 2.72 1.52 1.34
C -2.11 -1.49 -1.52
H 2.62 2.23 2.05
H 2.24 0.40 -1.04
H 0.53 1.34 2.79
H -1.58 0.26 2.13
H 3.35 1.80 0.61
C -2.06 -0.94 -0.27
H -2.98 -1.99 -1.91
C 1.42 0.38 -0.34
C -0.88 -0.30 0.16
C -0.74 0.29 1.44
C 0.22 -0.26 -0.73
C -0.95 -1.37 -2.31
C 1.53 0.95 0.91
H -2.91 -0.99 0.39

Frequencies (harmonic, cm-1): 113, 130, 246, 281, 312, 315, 382, 434, 437, 476, 480, 510, 570, 638, 650, 684, 706, 783, 790, 807, 821, 845, 878, 965, 970, 985, 1002, 1109, 1130, 1163, 1229, 1252, 1263, 1302, 1347, 1404, 1416, 1483, 1510, 1558, 1629, 1655, 1664, 1684, 3173, 3187, 3190, 3193, 3231, 3576, 3683
Zero-point energy: 378 kJ/mol
Entropy at 298.15 K (vibrations below 60 cm^-1 counted as 60): 386.7 J/(mol K)
Rotational constants (GHz): 2.364, 0.624, 0.494

### Nc1ccc2ccc(S)cc2n1, C9H8N2S

20
Nc1ccc2ccc(S)cc2n1 C9H8N2S
H -0.09 -3.34 2.08
H 1.19 -1.42 -1.81
H 1.90 -0.70 -3.93
S 1.53 0.58 -3.96
H -0.67 2.94 -0.36
C -0.32 -1.37 1.76
C 0.79 -0.46 -1.51
C 0.30 1.87 -1.93
N -0.28 -2.48 2.57
C -0.88 0.95 1.49
H -1.29 -0.14 3.28
H -1.29 1.88 1.85
N 0.20 -1.47 0.56
C 0.83 0.63 -2.35
H -0.99 -2.55 3.28
H 0.33 2.72 -2.60
C 0.22 -0.36 -0.22
C -0.32 0.89 0.19
C -0.26 1.99 -0.68
C -0.88 -0.16 2.28

Frequencies (harmonic, cm-1): 95, 121, 166, 184, 254, 296, 325, 356, 385, 422, 466, 469, 479, 538, 613, 632, 646, 692, 772, 785, 786, 808, 842, 887, 926, 957, 965, 970, 985, 1101, 1128, 1149, 1166, 1227, 1275, 1295, 1369, 1387, 1418, 1461, 1492, 1547, 1609, 1636, 1658, 1670, 2717, 3175, 3178, 3194, 3196, 3198, 3584, 3704
Zero-point energy: 397 kJ/mol
Entropy at 298.15 K (vibrations below 60 cm^-1 counted as 60): 409.3 J/(mol K)
Rotational constants (GHz): 2.143, 0.474, 0.389

### Nc1ccc2ccc(S)nc2c1, C9H8N2S

20
Nc1ccc2ccc(S)nc2c1 C9H8N2S
C 0.66 1.06 0.81
H -0.99 2.41 3.27
C -0.42 1.43 1.58
H 3.72 -0.75 -2.19
H -2.77 -0.66 0.29
C -1.67 0.80 1.38
C -1.81 -0.18 0.44
H 0.60 2.64 2.85
H -2.52 1.10 1.99
H 1.63 1.53 0.94
N 1.64 -0.27 -0.91
C -0.81 -1.58 -1.36
C -0.72 -0.58 -0.36
N -0.33 2.46 2.51
S 2.92 -1.64 -2.78
C 1.51 -1.20 -1.82
H 0.28 -2.65 -2.86
C 0.53 0.06 -0.17
H -1.75 -2.08 -1.53
C 0.30 -1.90 -2.09

Frequencies (harmonic, cm-1): 95, 119, 183, 266, 273, 286, 310, 330, 363, 426, 438, 472, 482, 575, 630, 631, 637, 675, 764, 782, 787, 800, 843, 875, 898, 962, 963, 975, 984, 1107, 1129, 1162, 1170, 1227, 1253, 1286, 1333, 1384, 1416, 1471, 1489, 1554, 1607, 1641, 1660, 1682, 2718, 3172, 3178, 3189, 3190, 3206, 3574, 3679
Zero-point energy: 397 kJ/mol
Entropy at 298.15 K (vibrations below 60 cm^-1 counted as 60): 407.0 J/(mol K)
Rotational constants (GHz): 2.115, 0.480, 0.391

### Nc1ccc2ccc([N+](=O)[O-])cc2n1, C9H7N3O2

21
Nc1ccc2ccc([N+](=O)[O-])cc2n1 C9H7N3O2
O 2.45 -3.62 1.48
C -0.95 2.13 -1.26
C -0.07 -1.18 1.08
C 1.74 -0.40 -0.92
N -3.01 2.29 -0.01
C -1.81 1.66 -0.22
N 1.40 -3.03 1.69
C 0.55 0.33 -0.73
C 2.02 -1.50 -0.14
H -3.08 3.25 -0.29
O 0.59 -3.34 2.55
C 0.21 1.47 -1.51
H -0.76 -1.48 1.85
H 2.92 -2.07 -0.26
N -1.53 0.62 0.52
H 2.43 -0.09 -1.69
C 1.09 -1.86 0.85
H 0.89 1.81 -2.28
H -3.46 2.05 0.86
H -1.24 3.00 -1.84
C -0.37 -0.05 0.28

Frequencies (harmonic, cm-1): 42, 90, 123, 172, 243, 301, 310, 338, 383, 413, 452, 468, 474, 517, 545, 579, 627, 638, 687, 754, 763, 787, 788, 822, 853, 858, 933, 963, 974, 978, 992, 1090, 1127, 1152, 1159, 1226, 1267, 1305, 1363, 1382, 1394, 1429, 1466, 1503, 1550, 1589, 1629, 1638, 1666, 1676, 3182, 3186, 3200, 3240, 3243, 3590, 3713
Zero-point energy: 406 kJ/mol
Entropy at 298.15 K (vibrations below 60 cm^-1 counted as 60): 426.6 J/(mol K)
Rotational constants (GHz): 1.821, 0.406, 0.332